Enthalpies of isomers of C12H19NO2S, computed (isolated molecules, 298.15 K, ±0.3 kcal/mol)

| isomer | ΔH relative to the lowest isomer listed (kcal/mol) |
| --- | --- |
| O/N=C/[C@H]1C[C@H]2CCO[C@@H]3CCSC[C@@]23C1 | 17.4 |
| O/N=C/[C@H]1C[C@@H]2CCO[C@H]3CCSC[C@]23C1 | 17.2 |
| O/N=C/[C@H]1C[C@@H]2CCO[C@@H]3CCSC[C@]23C1 | 1.6 |
| O/N=C\[C@H]1C[C@H]2CCO[C@H]3CCSC[C@]23C1 | 0.0 |